# Electron affinities of radicals, computed (isolated molecules, 298.15 K, ±2 kJ/mol)

radical	anion	electron affinity (kJ/mol)
[O]N=CCc1ccccc1	[O-]N=CCc1ccccc1	168.8